Calculated positions (Å) and forces (kcal/mol/Å, ±0.2), distorted molecules. Atoms in the order of the SMILES, hydrogens last

CC(=O)C[C@@H]1C=C[C@@H](C2CCC2)C=C1

Energy above the relaxed shape: 208.9 kcal/mol

C1: at (-2.309, -4.200, 1.985); force (-391.8, 130.4, 2.7)
C2: at (-2.440, -2.934, 1.111); force (-70.0, -31.4, -76.0)
O3: at (-3.141, -2.854, 0.025); force (58.3, -17.5, 96.1)
C4: at (-1.688, -1.812, 1.574); force (28.2, -6.6, 177.2)
C5: at (-1.482, -0.738, 0.705); force (46.9, 72.3, -101.0)
C6: at (-0.730, -1.223, -0.555); force (181.9, 351.1, 190.2)
C7: at (0.506, -0.520, -0.888); force (-180.3, 56.8, 204.2)
C8: at (1.040, 0.866, -0.044); force (4.0, -98.7, -137.9)
C9: at (1.316, 1.906, -1.216); force (-161.0, 4.5, 134.1)
C10: at (2.126, 1.649, -2.314); force (169.9, -27.1, -0.9)
C11: at (2.676, 3.062, -2.070); force (-126.9, 103.9, -72.9)
C12: at (1.987, 3.226, -0.690); force (42.0, -73.8, 13.0)
C13: at (0.145, 1.210, 1.024); force (119.9, 73.6, -29.1)
C14: at (-0.917, 0.590, 1.219); force (-174.9, -68.8, 121.2)
H15: at (-2.624, -4.069, 3.031); force (15.1, 9.5, -8.1)
H16: at (-3.217, -4.878, 1.565); force (52.9, 26.8, 19.3)
H17: at (-1.554, -4.599, 1.864); force (307.3, -160.2, -42.9)
H18: at (-2.212, -1.446, 2.712); force (20.8, -20.2, -71.4)
H19: at (-0.714, -2.164, 2.072); force (-23.5, 4.0, -21.8)
H20: at (-2.408, -0.407, 0.360); force (-47.0, 5.4, -17.7)
H21: at (-0.899, -1.917, -1.041); force (-84.2, -276.4, -185.3)
H22: at (0.939, -0.840, -1.653); force (97.8, -54.0, -148.3)
H23: at (1.992, 0.448, 0.195); force (24.9, 7.7, 23.1)
H24: at (0.260, 2.094, -1.679); force (32.9, 7.3, 27.3)
H25: at (1.701, 1.377, -3.239); force (-2.7, -8.3, -21.3)
H26: at (3.089, 0.985, -1.981); force (-52.6, 16.5, -25.0)
H27: at (3.607, 3.436, -2.214); force (71.1, 8.1, -8.7)
H28: at (1.989, 3.857, -2.777); force (40.9, -46.9, 31.2)
H29: at (2.840, 2.945, 0.074); force (-46.0, 12.7, -19.4)
H30: at (1.265, 3.951, -0.296); force (19.0, 7.7, -15.2)
H31: at (0.568, 2.065, 1.530); force (-21.4, 8.8, 14.9)
H32: at (-1.682, 0.962, 2.126); force (48.6, -17.4, -51.6)

C=C[C@H](SC)S/C=C/[Si](C)(C)C

Energy above the relaxed shape: 202.2 kcal/mol

C1: at (2.255, -2.366, -1.062); force (-222.6, -106.7, 129.6)
C2: at (2.320, -2.651, 0.263); force (-3.8, 90.8, 65.0)
C3: at (1.078, -2.761, 1.403); force (-20.3, 159.1, -196.1)
S4: at (-0.401, -3.162, 0.570); force (40.0, -28.8, -66.8)
C5: at (-1.370, -3.534, 1.880); force (-58.4, -180.2, -48.5)
S6: at (0.528, -0.991, 2.204); force (41.6, -46.2, 22.0)
C7: at (0.194, -0.141, 0.772); force (-13.6, 143.4, 146.4)
C8: at (-0.141, 1.183, 0.840); force (15.2, 32.2, 6.1)
Si9: at (-0.403, 2.335, -0.752); force (-76.9, -13.3, 151.4)
C10: at (-2.187, 3.013, -0.313); force (6.3, -177.3, -180.9)
C11: at (-0.327, 1.392, -2.159); force (-6.4, -190.8, 6.4)
C12: at (0.720, 3.676, -0.679); force (-177.4, 90.5, -57.6)
H13: at (1.355, -2.965, -1.386); force (19.4, 32.1, -28.8)
H14: at (3.070, -2.286, -1.487); force (170.7, 29.5, -109.5)
H15: at (3.205, -2.105, 0.704); force (-14.4, -29.5, 7.3)
H16: at (1.390, -3.287, 2.104); force (53.2, -112.1, 148.4)
H17: at (-2.334, -4.039, 1.400); force (39.5, 26.3, 21.2)
H18: at (-1.062, -4.303, 2.589); force (12.4, 4.2, -2.8)
H19: at (-1.645, -2.737, 2.301); force (-51.9, 140.0, 86.6)
H20: at (0.188, -0.683, 0.006); force (-0.2, -91.2, -153.4)
H21: at (-0.135, 1.800, 1.903); force (1.2, -44.1, -59.0)
H22: at (-2.295, 3.439, 0.520); force (-20.4, 83.6, 148.6)
H23: at (-2.467, 3.539, -1.214); force (-14.6, 14.7, 3.3)
H24: at (-2.929, 1.925, -0.327); force (48.7, 74.5, 2.9)
H25: at (0.661, 0.912, -2.335); force (-8.5, 5.0, 12.0)
H26: at (-0.511, 1.788, -3.031); force (-32.8, 55.4, -106.2)
H27: at (-1.133, 0.285, -2.122); force (53.5, 80.6, 1.9)
H28: at (0.403, 4.320, -1.643); force (10.4, -19.4, 50.0)
H29: at (1.584, 3.454, -0.892); force (213.0, -53.7, -38.9)
H30: at (0.616, 4.232, 0.181); force (-2.6, 31.6, 39.4)

N#CC/C=N/CCF

Energy above the relaxed shape: 121.2 kcal/mol

N1: at (-0.433, 2.037, -3.818); force (-88.6, -159.5, 179.9)
C2: at (-0.885, 1.218, -2.873); force (95.9, 204.1, -215.4)
C3: at (-1.161, 0.426, -1.765); force (-43.4, -88.7, 21.6)
C4: at (0.034, 0.280, -0.804); force (-126.6, 21.8, -63.1)
N5: at (0.004, 0.478, 0.368); force (-295.1, 44.7, -39.7)
C6: at (0.760, 0.156, 1.263); force (248.0, 27.6, 215.0)
C7: at (0.626, -1.071, 2.196); force (-26.7, -14.4, -161.7)
F8: at (0.792, -2.256, 1.246); force (-7.8, 40.7, 46.6)
H9: at (-2.225, 0.428, -1.364); force (34.0, 31.9, 8.4)
H10: at (-1.435, -0.586, -2.256); force (31.8, 14.6, 13.7)
H11: at (0.918, 0.145, -1.130); force (146.3, -40.2, -88.7)
H12: at (0.788, 1.031, 2.091); force (-1.2, -35.8, -28.5)
H13: at (1.773, 0.322, 0.745); force (14.0, -30.0, 36.6)
H14: at (-0.376, -1.079, 2.486); force (-30.7, -11.7, 23.6)
H15: at (1.373, -1.116, 2.870); force (50.2, -5.1, 51.6)

C=CCl

Energy above the relaxed shape: 15.5 kcal/mol

C1: at (0.490, 0.613, 0.179); force (6.4, -149.4, -209.2)
C2: at (-0.324, -0.462, -0.194); force (31.4, 62.8, 43.1)
Cl3: at (-1.602, -0.927, 0.869); force (-4.8, -5.1, -0.5)
H4: at (0.412, 1.129, 0.972); force (-14.1, 82.1, 128.7)
H5: at (1.280, 0.785, -0.635); force (-24.5, 4.4, 38.4)
H6: at (-0.266, -1.068, -1.084); force (5.6, 5.0, -0.6)

C=Cc1ccc(-c2ccc(N)cc2)o1

Energy above the relaxed shape: 15.7 kcal/mol

C1: at (-0.337, -3.606, -2.567); force (-0.7, -0.1, 0.4)
C2: at (-1.434, -3.372, -1.836); force (0.7, 0.7, 0.0)
C3: at (-1.594, -2.276, -0.913); force (0.0, -0.1, 0.0)
C4: at (-2.633, -1.903, -0.112); force (-0.1, 0.0, -0.2)
C5: at (-2.214, -0.729, 0.578); force (-0.3, 0.4, 0.7)
C6: at (-0.945, -0.462, 0.153); force (1.2, -1.0, -1.3)
C7: at (0.016, 0.580, 0.472); force (8.2, 6.6, 1.0)
C8: at (1.287, 0.596, -0.108); force (52.4, 23.4, -7.6)
C9: at (2.314, 1.595, 0.143); force (-235.1, -2.2, 107.1)
C10: at (1.864, 2.612, 1.095); force (40.8, -22.9, -35.2)
N11: at (2.799, 3.585, 1.450); force (-3.3, 5.6, 4.5)
C12: at (0.595, 2.598, 1.680); force (3.9, -6.0, -6.1)
C13: at (-0.312, 1.599, 1.371); force (0.1, 0.3, 0.2)
O14: at (-0.558, -1.401, -0.757); force (-0.1, -0.3, -0.3)
H15: at (-0.295, -4.450, -3.239); force (0.2, -0.1, -0.1)
H16: at (0.527, -2.961, -2.504); force (0.1, 0.2, 0.0)
H17: at (-2.290, -4.028, -1.911); force (-0.3, -0.4, -0.1)
H18: at (-3.579, -2.409, -0.034); force (0.2, 0.0, 0.1)
H19: at (-2.777, -0.161, 1.296); force (0.0, 0.0, -0.1)
H20: at (1.560, -0.181, -0.806); force (-4.1, -3.7, -0.7)
H21: at (3.178, 1.588, -0.260); force (134.9, -1.5, -63.0)
H22: at (3.508, 3.753, 0.756); force (-0.6, 0.2, 0.6)
H23: at (2.400, 4.446, 1.784); force (0.9, 0.8, 0.6)
H24: at (0.323, 3.376, 2.381); force (1.5, -0.1, -0.7)
H25: at (-1.288, 1.614, 1.834); force (-0.4, 0.0, 0.2)

N#CC[C@H]1O[C@H]1Oc1ccccc1

Energy above the relaxed shape: 132.6 kcal/mol

N1: at (-2.060, -4.044, -2.116); force (11.8, 145.9, -3.8)
C2: at (-1.999, -2.820, -2.170); force (-18.3, -159.1, -13.5)
C3: at (-2.041, -1.393, -2.290); force (81.4, 34.8, 63.3)
C4: at (-0.412, -0.811, -2.400); force (-311.3, -135.4, -429.4)
O5: at (-0.205, 0.571, -2.354); force (-4.6, -21.7, 40.1)
C6: at (0.259, -0.597, -1.450); force (358.1, 163.4, 409.6)
O7: at (-0.093, -0.590, -0.020); force (-66.8, -91.8, -109.9)
C8: at (0.373, 0.250, 0.842); force (55.4, 105.7, -23.8)
C9: at (0.968, 1.469, 0.323); force (13.2, -17.6, 194.5)
C10: at (1.518, 2.331, 1.465); force (-78.2, -131.1, 7.7)
C11: at (1.332, 1.961, 2.838); force (-0.5, -6.4, -58.6)
C12: at (0.677, 0.722, 3.105); force (65.7, 99.2, 124.5)
C13: at (0.224, -0.072, 2.200); force (-28.1, -73.9, -82.4)
H14: at (-2.376, -1.041, -1.304); force (-1.5, 5.1, -7.9)
H15: at (-2.589, -0.913, -3.044); force (-16.1, 0.8, -28.4)
H16: at (-0.071, -1.234, -3.471); force (-5.6, 8.3, 64.2)
H17: at (1.491, -0.470, -1.380); force (-73.0, -21.5, -15.3)
H18: at (0.948, 1.715, -0.654); force (2.1, 19.8, -65.2)
H19: at (1.804, 3.262, 1.347); force (42.2, 98.7, -29.5)
H20: at (1.695, 2.613, 3.654); force (-7.4, -12.0, -15.8)
H21: at (0.693, 0.539, 4.202); force (-13.1, -12.8, -22.4)
H22: at (-0.162, -1.059, 2.413); force (-5.3, 1.7, 1.9)